**Reaction energies (computed, isolated molecules, 298.15 K, ±0.5 to 1 kcal/mol)**

reaction	type	reaction enthalpy (kcal/mol)	Gibbs energy of reaction (kcal/mol)	log10 K
O=C(O)CC(=O)c1ccc(F)cc1 + hydrogen cyanide (C#N) → N#CC(O)(CC(=O)O)c1ccc(F)cc1	addition of hydrogen cyanide to the carbonyl group	-10.2	1.2	-0.9
O=C(O)CC(=O)c1ccc(F)cc1 + methane (C) → propionic acid (CCC(=O)O) + O=Cc1ccc(F)cc1	exchange of groups with methane	5.4	2.5	-1.9
C=CC=C(CF)C(=O)O + hydrogen bromide (Br) → CC(Br)C=C(CF)C(=O)O	addition of hydrogen bromide to the C=C bond	-15.0	-4.8	3.5
C=CC=C(CF)C(=O)O + bromine (BrBr) → C=CC(Br)C(Br)(CF)C(=O)O	addition of bromine to the C=C bond	-18.6	-6.9	5.0
C=CCC(=O)Nc1cccc(CC)c1 + water (O) → CCc1cccc(NC(=O)CCCO)c1	addition of water to the C=C bond	-9.7	2.2	-1.6
C=CCC(=O)Nc1cccc(CC)c1 + chlorine (ClCl) → C=CCC(=O)Nc1cccc(C(C)Cl)c1 + hydrogen chloride (Cl)	chlorination of a saturated carbon	-30.2	-29.2	21.4
NCC1CCCC(F)N1 + chlorine (ClCl) → NCC1CCC(Cl)C(F)N1 + hydrogen chloride (Cl)	chlorination of a saturated carbon	-27.9	-27.0	19.8
NCC1CCCC(F)N1 + methane (C) → CC1CCCC(F)N1 + methylamine (CN)	exchange of groups with methane	4.3	2.6	-1.9
NS(=O)(=O)CCl + chlorine (ClCl) → NS(=O)(=O)C(Cl)Cl + hydrogen chloride (Cl)	chlorination of a saturated carbon	-23.5	-22.7	16.7
NS(=O)(=O)CCl + water (O) → NS(=O)(=O)CO + hydrogen chloride (Cl)	exchange of chlorine for hydroxyl	1.5	2.0	-1.5
NCc1cc(Cl)cc(C(F)(F)F)c1 + methane (C) → methylamine (CN) + Cc1cc(Cl)cc(C(F)(F)F)c1	exchange of groups with methane	4.2	1.7	-1.2
NCc1cc(Cl)cc(C(F)(F)F)c1 + chlorine (ClCl) → NC(Cl)c1cc(Cl)cc(C(F)(F)F)c1 + hydrogen chloride (Cl)	chlorination of a saturated carbon	-33.1	-31.9	23.4
CC(=O)NCOC(=O)C(N)c1ccccc1 + nitric acid (O[N+](=O)[O-]) → CC(=O)NCOC(=O)C(N)c1ccccc1[N+](=O)[O-] + water (O)	nitration of the aromatic ring with nitric acid	-27.5	-25.8	18.9
CC(=O)NCOC(=O)C(N)c1ccccc1 + water (O) → acetic acid (CC(=O)O) + NCOC(=O)C(N)c1ccccc1	hydrolysis of the C(=O)-N bond	3.1	0.8	-0.6
O=[N+]([O-])c1ccc(-c2cccnc2Cl)cc1 + chlorine (ClCl) → O=[N+]([O-])c1ccc(-c2cccnc2Cl)cc1Cl + hydrogen chloride (Cl)	chlorination of the aromatic ring	-22.0	-21.3	15.6
O=[N+]([O-])c1ccc(-c2cccnc2Cl)cc1 + nitric acid (O[N+](=O)[O-]) → O=[N+]([O-])c1ccc(-c2cccnc2Cl)cc1[N+](=O)[O-] + water (O)	nitration of the aromatic ring with nitric acid	-18.8	-17.1	12.5
CC(C)n1nnnc1F + chlorine (ClCl) → CC(CCl)n1nnnc1F + hydrogen chloride (Cl)	chlorination of a saturated carbon	-26.8	-26.2	19.2
CC(C)n1nnnc1F + chlorine (ClCl) → CC(C)(Cl)n1nnnc1F + hydrogen chloride (Cl)	chlorination of a saturated carbon	-27.2	-25.9	19.0
CS(=O)C(O)C(O)C=O + hydrogen cyanide (C#N) → CS(=O)C(O)C(O)C(O)C#N	addition of hydrogen cyanide to the carbonyl group	-13.4	-2.1	1.6
CS(=O)C(O)C(O)C=O + water (O) → CS(=O)C(O)C(O)C(O)O	hydration of the carbonyl group	-8.3	3.9	-2.8
CCCNS(=O)(=O)CC + chlorine (ClCl) → CCCNS(=O)(=O)CCCl + hydrogen chloride (Cl)	chlorination of a saturated carbon	-27.0	-25.7	18.9
CCCNS(=O)(=O)CC + methane (C) → ethane (CC) + CCCNS(C)(=O)=O	exchange of groups with methane	3.8	2.9	-2.1
COC(CCl)=NCOC(F)(F)F + chlorine (ClCl) → COC(CCl)=NC(Cl)OC(F)(F)F + hydrogen chloride (Cl)	chlorination of a saturated carbon	-28.3	-27.5	20.2
COC(CCl)=NCOC(F)(F)F + methane (C) → chloromethane (CCl) + COC(C)=NCOC(F)(F)F	exchange of groups with methane	-0.3	-2.1	1.5